Calculated conformers (isolated molecules, atoms numbered as in the SMILES, hydrogens last, ±0.4 kJ/mol)

C#CCC[P@@H]C=O

| conformer | shape | energy above the lowest (kJ/mol) |
| --- | --- | --- |
| 1 | C2-C3-C4-P5 -63°; C3-C4-P5-C6 -60°; C4-P5-C6-O7 -28° | 0.0 |
| 2 | C2-C3-C4-P5 -177°; C3-C4-P5-C6 -59°; C4-P5-C6-O7 -29° | 2.7 |
| 3 | C2-C3-C4-P5 176°; C3-C4-P5-C6 85°; C4-P5-C6-O7 -26° | 4.5 |
| 4 | C2-C3-C4-P5 63°; C3-C4-P5-C6 179°; C4-P5-C6-O7 -29° | 4.8 |
| 5 | C2-C3-C4-P5 -179°; C3-C4-P5-C6 -174°; C4-P5-C6-O7 -29° | 7.6 |

C#CCC[P@@H]CC#N

| conformer | shape | energy above the lowest (kJ/mol) |
| --- | --- | --- |
| 1 | C2-C3-C4-P5 -66°; C3-C4-P5-C6 90°; C4-P5-C6-C7 44° | 0.0 |
| 2 | C2-C3-C4-P5 51°; C3-C4-P5-C6 60°; C4-P5-C6-C7 43° | 2.2 |
| 3 | C2-C3-C4-P5 63°; C3-C4-P5-C6 -178°; C4-P5-C6-C7 47° | 3.0 |
| 4 | C2-C3-C4-P5 175°; C3-C4-P5-C6 73°; C4-P5-C6-C7 43° | 3.9 |
| 5 | C2-C3-C4-P5 -176°; C3-C4-P5-C6 -170°; C4-P5-C6-C7 49° | 4.5 |

C#CCC[P@@H]CF

| conformer | shape | energy above the lowest (kJ/mol) |
| --- | --- | --- |
| 1 | C2-C3-C4-P5 -65°; C3-C4-P5-C6 95°; C4-P5-C6-F7 47° | 0.0 |
| 2 | C2-C3-C4-P5 64°; C3-C4-P5-C6 -175°; C4-P5-C6-F7 50° | 1.1 |
| 3 | C2-C3-C4-P5 178°; C3-C4-P5-C6 80°; C4-P5-C6-F7 47° | 1.2 |
| 4 | C2-C3-C4-P5 -176°; C3-C4-P5-C6 -168°; C4-P5-C6-F7 50° | 1.4 |
| 5 | C2-C3-C4-P5 53°; C3-C4-P5-C6 60°; C4-P5-C6-F7 44° | 1.9 |